Reaction thermochemistry, computed (isolated molecules, 298.15 K, ±1.5 to 5 kJ/mol):

| reaction | reaction enthalpy (kJ/mol) |
| --- | --- |
| CC(C)C1CC(Cc2ccccc2)CCC1=O + nitric acid (O[N+](=O)[O-]) = CC(C)C1CC(Cc2cccc([N+](=O)[O-])c2)CCC1=O + water (O) | -127.7 |
| CC(C)C1CC(Cc2ccccc2)CCC1=O + chlorine (ClCl) = CC(C)C1CC(Cc2cccc(Cl)c2)CCC1=O + hydrogen chloride (Cl) | -123.7 |
| CS(=O)(=O)CC(c1cncnc1)c1cc(N)cc(Cl)c1 + methane (C) = CCS(C)(=O)=O + Nc1cc(Cl)cc(Cc2cncnc2)c1 | 12.7 |
| CS(=O)(=O)CC(c1cncnc1)c1cc(N)cc(Cl)c1 + chlorine (ClCl) = CS(=O)(=O)CC(c1cncnc1)c1cc(Cl)cc(N)c1Cl + hydrogen chloride (Cl) | -121.3 |
| NC=CS + hydrogen ([H][H]) = NCCS | -91.2 |
| NC=CS + hydrogen bromide (Br) = NC(Br)CS | -67.9 |
| c1ccc(C2CN(C3CC3)CCO2)cc1 + chlorine (ClCl) = Clc1cccc(C2CN(C3CC3)CCO2)c1 + hydrogen chloride (Cl) | -124.6 |
| c1ccc(C2CN(C3CC3)CCO2)cc1 + chlorine (ClCl) = ClC1CN(C2CC2)CC(c2ccccc2)O1 + hydrogen chloride (Cl) | -119.9 |
| O=C(O)CNC(=O)OCBr + methane (C) = acetic acid (CC(=O)O) + CNC(=O)OCBr | 18.4 |
| O=C(O)CNC(=O)OCBr + methane (C) = CCNC(=O)OCBr + formic acid (O=CO) | 37.8 |
| NC(C(=O)NCBr)C1CC1 + hydrogen ([H][H]) = CC(C)C(N)C(=O)NCBr | -157.0 |
| NC(C(=O)NCBr)C1CC1 + chlorine (ClCl) = NC(Cl)(C(=O)NCBr)C1CC1 + hydrogen chloride (Cl) | -133.9 |
| c1cc2c(s1)C1NCCCC1OC2 + chlorine (ClCl) = Clc1csc2c1COC1CCCNC21 + hydrogen chloride (Cl) | -119.6 |
| c1cc2c(s1)C1NCCCC1OC2 + chlorine (ClCl) = ClC1OC2CCCNC2c2sccc21 + hydrogen chloride (Cl) | -141.3 |
| CC(N)CS(C)(=O)=O + chlorine (ClCl) = CC(N)(Cl)CS(C)(=O)=O + hydrogen chloride (Cl) | -146.6 |
| CC(N)CS(C)(=O)=O + chlorine (ClCl) = CC(N)C(Cl)S(C)(=O)=O + hydrogen chloride (Cl) | -110.3 |